Computed isomers (gas phase, 298.15 K)

C15H20ClN3O3S (±0.014 eV):

isomer	ΔH relative to the lowest isomer listed (eV)
CCO[C@H]1CC[C@]2(O)CCS[C@H]2[C@]1(Cl)C(=O)Nc1ccncn1	0.153
CCO[C@H]1CC[C@]2(O)CCS[C@@H]2[C@]1(Cl)C(=O)Nc1ccncn1	0.192
CCO[C@H]1CC[C@]2(O)CCS[C@@H]2[C@@]1(Cl)C(=O)Nc1ccncn1	0.000
CCO[C@H]1CC[C@@]2(O)CCS[C@H]2[C@]1(Cl)C(=O)Nc1ccncn1	0.249

C16H29N3O2 (±0.013 eV):

isomer	ΔH relative to the lowest isomer listed (eV)
O=C(N[C@H]1CCC[C@H](NCC2CCC2)C1)[C@H]1CCNCO1	0.000
O=C(N[C@H]1CCC[C@H](NCC2CCC2)C1)[C@@H]1CCNCO1	0.034
O=C(N[C@H]1CCC[C@@H](NCC2CCC2)C1)[C@H]1CCNCO1	0.294
O=C(N[C@H]1CCC[C@@H](NCC2CCC2)C1)[C@@H]1CCNCO1	0.284

C15H13NO (±0.03 eV):

isomer	ΔH relative to the lowest isomer listed (eV)
N#Cc1ccc(-c2ccc(CCO)cc2)cc1	0.002
N#Cc1ccc(-c2cccc(CCO)c2)cc1	0.000

C18H19NO3 (±0.014 eV):

isomer	ΔH relative to the lowest isomer listed (eV)
NC(=O)[C@H]1CCCC[C@@H]1C(=O)Oc1ccc2ccccc2c1	0.000
NC(=O)[C@H]1CCCC[C@H]1C(=O)Oc1ccc2ccccc2c1	0.086

C10H12N4O5S (±0.04 eV):

isomer	ΔH relative to the lowest isomer listed (eV)
CS(=O)(=O)[C@H](COC(N)=O)[C@@H]1C[C@@H]1C#Cc1nnon1	1.272
O=C(OCC(=O)[C@H]1C[C@H]2CCO[C@]21NO)c1nnsn1	0.000
CO[C@H]1CS[C@H]2O[C@@]12C(=O)Cc1nncn1C[N+](=O)[O-]	1.709

C6H9NO2 (±0.008 eV):

isomer	ΔH relative to the lowest isomer listed (eV)
NC/C=C/C(C=O)C=O	0.000
NC/C=C\C(C=O)C=O	0.006